# Conformers (computed, gas phase, atoms numbered as in the SMILES, hydrogens last, from a machine-learned potential, ±0.4 kJ/mol)

## CC/N=C\C=C\c1cccs1

conformer	shape	relative energy (kJ/mol)
1	C1-C2-N3-C4 -91°; N3-C4-C5-C6 -179°; C5-C6-C7-C8 -179°	0.00
2	C1-C2-N3-C4 -180°; N3-C4-C5-C6 180°; C5-C6-C7-C8 180°	0.04
3	C1-C2-N3-C4 180°; N3-C4-C5-C6 -180°; C5-C6-C7-C8 0°	4.79
4	C1-C2-N3-C4 -90°; N3-C4-C5-C6 -179°; C5-C6-C7-C8 1°	4.80

## CN(C)/C=C\C=N

conformer	shape	relative energy (kJ/mol)
1	C1-N2-C4-C5 -156°; C4-C5-C6-N7 -177°	0.00
2	C1-N2-C4-C5 154°; C4-C5-C6-N7 178°	0.07
3	C1-N2-C4-C5 161°; C4-C5-C6-N7 -19°	5.49
4	C1-N2-C4-C5 -56°; C4-C5-C6-N7 174°	7.25
5	C1-N2-C4-C5 -179°; C4-C5-C6-N7 -31°	10.93

17
CN(C)/C=C\C=N conformer 1, 0.00 kJ/mol
C -1.49 -1.77 -0.50
N -0.83 -0.49 -0.38
C -1.37 0.40 0.61
C 0.49 -0.43 -0.75
C 1.50 0.40 -0.39
C 1.57 1.45 0.62
N 2.57 2.21 0.83
H -1.36 -2.40 0.39
H -1.10 -2.31 -1.36
H -2.56 -1.61 -0.65
H -2.46 0.29 0.62
H -1.00 0.18 1.62
H -1.13 1.43 0.36
H 0.73 -1.18 -1.50
H 2.41 0.26 -0.95
H 0.72 1.59 1.28
H 3.32 2.00 0.16

17
CN(C)/C=C\C=N conformer 2, 0.07 kJ/mol
C 1.34 -0.08 1.98
N 0.53 -0.41 0.83
C 1.27 -0.67 -0.38
C -0.74 0.11 0.79
C -1.57 0.40 -0.24
C -1.38 0.40 -1.67
N -2.36 0.69 -2.45
H 1.84 0.89 1.88
H 2.10 -0.85 2.13
H 0.71 -0.05 2.87
H 1.55 0.25 -0.91
H 0.68 -1.29 -1.05
H 2.18 -1.20 -0.13
H -1.14 0.26 1.78
H -2.57 0.71 0.06
H -0.39 0.16 -2.07
H -2.05 0.66 -3.42

17
CN(C)/C=C\C=N conformer 3, 5.49 kJ/mol
C 1.34 1.28 -1.39
N 0.49 0.70 -0.36
C 1.13 0.26 0.85
C -0.82 0.52 -0.61
C -1.73 -0.28 0.01
C -1.52 -1.46 0.83
N -0.45 -2.16 0.85
H 0.73 1.81 -2.11
H 1.91 0.51 -1.92
H 2.04 1.98 -0.94
H 1.45 -0.78 0.80
H 0.41 0.34 1.67
H 1.97 0.91 1.05
H -1.19 1.17 -1.40
H -2.76 -0.07 -0.23
H -2.41 -1.76 1.40
H -0.58 -2.96 1.48

17
CN(C)/C=C\C=N conformer 4, 7.25 kJ/mol
C 0.30 0.00 1.50
N 0.68 -0.54 0.20
C 2.00 -1.14 0.24
C 0.46 0.27 -0.92
C -0.72 0.81 -1.30
C -2.01 0.52 -0.70
N -3.05 1.17 -1.05
H -0.63 0.56 1.43
H 1.08 0.68 1.88
H 0.17 -0.81 2.21
H 2.78 -0.40 0.47
H 2.22 -1.61 -0.72
H 2.02 -1.91 1.01
H 1.33 0.44 -1.53
H -0.72 1.47 -2.16
H -2.04 -0.30 0.01
H -3.87 0.80 -0.57

## CN(C)/C=C/C=N\CC(=O)O

conformer	shape	relative energy (kJ/mol)
1	C1-N2-C4-C5 -162°; C4-C5-C6-N7 -179°; C6-N7-C8-C9 -179°; N7-C8-C9-O10 179°; C8-C9-O11-H23 0°; hydrogen bond O11-H···N7 1.88 Å	0.00
2	C1-N2-C4-C5 156°; C4-C5-C6-N7 -178°; C6-N7-C8-C9 -79°; N7-C8-C9-O10 20°; C8-C9-O11-H23 -178°	19.14
3	C1-N2-C4-C5 8°; C4-C5-C6-N7 -179°; C6-N7-C8-C9 -78°; N7-C8-C9-O10 107°; C8-C9-O11-H23 177°	19.92
4	C1-N2-C4-C5 8°; C4-C5-C6-N7 -179°; C6-N7-C8-C9 176°; N7-C8-C9-O10 130°; C8-C9-O11-H23 -179°	22.96

## CN(C)/C=C\C=N/CF

conformer	shape	relative energy (kJ/mol)
1	C1-N2-C4-C5 0°; C4-C5-C6-N7 -174°; C6-N7-C8-F9 177°	0.00
2	C1-N2-C4-C5 -161°; C4-C5-C6-N7 -172°; C6-N7-C8-F9 -64°	5.20
3	C1-N2-C4-C5 1°; C4-C5-C6-N7 -179°; C6-N7-C8-F9 50°	5.33
4	C1-N2-C4-C5 175°; C4-C5-C6-N7 46°; C6-N7-C8-F9 160°	8.09